Bond lengths and angles (calculated, gas phase, atoms numbered as in the SMILES, hydrogens last)

C#CC/C=C/C(=C)OC

| bond | length (Å) |
| --- | --- |
| C1#C2 | 1.205 |
| C2-C3 | 1.460 |
| C3-C4 | 1.503 |
| C4=C5 | 1.334 |
| C5-C6 | 1.461 |
| C6=C7 | 1.343 |
| C6-O8 | 1.357 |
| O8-C9 | 1.413 |

| angle | value (degrees) |
| --- | --- |
| C1-C2-C3 | 179.4 |
| C2-C3-C4 | 114.6 |
| C3-C4-C5 | 125.0 |
| C4-C5-C6 | 123.9 |
| C5-C6-C7 | 121.8 |
| C5-C6-O8 | 113.0 |
| C7-C6-O8 | 125.2 |
| C6-O8-C9 | 116.3 |

CSC(=O)CCC(=O)S

| bond | length (Å) |
| --- | --- |
| C1-S2 | 1.798 |
| S2-C3 | 1.765 |
| C3=O4 | 1.208 |
| C3-C5 | 1.514 |
| C5-C6 | 1.516 |
| C6-C7 | 1.512 |
| C7=O8 | 1.202 |
| C7-S9 | 1.785 |

| angle | value (degrees) |
| --- | --- |
| C1-S2-C3 | 98.6 |
| S2-C3-O4 | 123.0 |
| S2-C3-C5 | 113.7 |
| O4-C3-C5 | 123.3 |
| C3-C5-C6 | 111.4 |
| C5-C6-C7 | 111.4 |
| C6-C7-O8 | 123.9 |
| C6-C7-S9 | 113.0 |
| O8-C7-S9 | 123.0 |

CC(C)(C)[C@H]1SCN[C@]2(O[C@H]3S[C@H](NO)C[C@@H]3NN)CCO[C@@H]12

| bond | length (Å) |
| --- | --- |
| C1-C2 | 1.533 |
| C2-C3 | 1.533 |
| C2-C4 | 1.525 |
| C2-C5 | 1.549 |
| C5-S6 | 1.840 |
| S6-C7 | 1.817 |
| C7-N8 | 1.453 |
| N8-C9 | 1.434 |
| C9-O10 | 1.438 |
| O10-C11 | 1.402 |
| C11-S12 | 1.822 |
| S12-C13 | 1.847 |
| C13-N14 | 1.436 |
| N14-O15 | 1.434 |
| C13-C16 | 1.528 |
| C16-C17 | 1.536 |
| C17-N18 | 1.456 |
| N18-N19 | 1.425 |
| C9-C20 | 1.526 |
| C20-C21 | 1.524 |
| C21-O22 | 1.436 |
| O22-C23 | 1.419 |
| C23-C5 | 1.550 |
| C23-C9 | 1.533 |
| C17-C11 | 1.540 |

| angle | value (degrees) |
| --- | --- |
| C1-C2-C3 | 107.1 |
| C1-C2-C4 | 108.6 |
| C1-C2-C5 | 108.1 |
| C3-C2-C4 | 109.8 |
| C3-C2-C5 | 109.0 |
| C4-C2-C5 | 114.0 |
| C2-C5-S6 | 111.0 |
| C2-C5-C23 | 120.3 |
| S6-C5-C23 | 108.8 |
| C5-S6-C7 | 96.8 |
| S6-C7-N8 | 115.9 |
| C7-N8-C9 | 115.0 |
| N8-C9-O10 | 114.7 |
| N8-C9-C20 | 114.8 |

C=C[C@H](O/C=C/[C@@H]1CO1)C(F)(F)F

| bond | length (Å) |
| --- | --- |
| C1=C2 | 1.329 |
| C2-C3 | 1.499 |
| C3-O4 | 1.403 |
| O4-C5 | 1.368 |
| C5=C6 | 1.329 |
| C6-C7 | 1.478 |
| C7-C8 | 1.468 |
| C8-O9 | 1.431 |
| C3-C10 | 1.528 |
| C10-F11 | 1.339 |
| C10-F12 | 1.328 |
| C10-F13 | 1.336 |
| O9-C7 | 1.426 |

| angle | value (degrees) |
| --- | --- |
| C1-C2-C3 | 123.5 |
| C2-C3-O4 | 110.5 |
| C2-C3-C10 | 110.7 |
| O4-C3-C10 | 109.3 |
| C3-O4-C5 | 116.0 |
| O4-C5-C6 | 121.1 |
| C5-C6-C7 | 121.3 |
| C6-C7-C8 | 121.7 |
| C6-C7-O9 | 116.4 |
| C8-C7-O9 | 59.3 |
| C7-C8-O9 | 58.9 |
| C8-O9-C7 | 61.8 |
| C3-C10-F11 | 110.2 |
| C3-C10-F12 | 112.3 |

C=C[C@H](O/C=C\[C@H]1CO1)C(F)(F)F

| bond | length (Å) |
| --- | --- |
| C1=C2 | 1.330 |
| C2-C3 | 1.496 |
| C3-O4 | 1.417 |
| O4-C5 | 1.368 |
| C5=C6 | 1.332 |
| C6-C7 | 1.470 |
| C7-C8 | 1.465 |
| C8-O9 | 1.425 |
| C3-C10 | 1.522 |
| C10-F11 | 1.331 |
| C10-F12 | 1.335 |
| C10-F13 | 1.333 |
| O9-C7 | 1.438 |

| angle | value (degrees) |
| --- | --- |
| C1-C2-C3 | 122.7 |
| C2-C3-O4 | 112.1 |
| C2-C3-C10 | 111.5 |
| O4-C3-C10 | 105.0 |
| C3-O4-C5 | 114.2 |
| O4-C5-C6 | 121.2 |
| C5-C6-C7 | 124.1 |
| C6-C7-C8 | 120.9 |
| C6-C7-O9 | 115.3 |
| C8-C7-O9 | 58.8 |
| C7-C8-O9 | 59.7 |
| C8-O9-C7 | 61.6 |
| C3-C10-F11 | 111.5 |
| C3-C10-F12 | 109.8 |

C=C[C@H](O/C=C\[C@@H]1CO1)C(F)(F)F

| bond | length (Å) |
| --- | --- |
| C1=C2 | 1.329 |
| C2-C3 | 1.499 |
| C3-O4 | 1.403 |
| O4-C5 | 1.368 |
| C5=C6 | 1.331 |
| C6-C7 | 1.470 |
| C7-C8 | 1.464 |
| C8-O9 | 1.426 |
| C3-C10 | 1.527 |
| C10-F11 | 1.336 |
| C10-F12 | 1.339 |
| C10-F13 | 1.328 |
| O9-C7 | 1.440 |

| angle | value (degrees) |
| --- | --- |
| C1-C2-C3 | 123.6 |
| C2-C3-O4 | 110.5 |
| C2-C3-C10 | 110.9 |
| O4-C3-C10 | 109.1 |
| C3-O4-C5 | 116.5 |
| O4-C5-C6 | 121.4 |
| C5-C6-C7 | 124.0 |
| C6-C7-C8 | 120.9 |
| C6-C7-O9 | 115.6 |
| C8-C7-O9 | 58.8 |
| C7-C8-O9 | 59.7 |
| C8-O9-C7 | 61.5 |
| C3-C10-F11 | 110.8 |
| C3-C10-F12 | 110.2 |